# Heats of reaction, computed (isolated molecules, 298.15 K, machine-learned potential, ±4 kJ/mol)

{"reaction": "O=CC1CCC(=O)C([N+](=O)[O-])C1 + NO (hydroxylamine) → O=C1CCC(C=NO)CC1[N+](=O)[O-] + O (water)", "type": "oxime formation", "delta_h_kj_per_mol": -54}
{"reaction": "O=CC1CCC(=O)C([N+](=O)[O-])C1 + [H][H] (hydrogen) → O=C1CCC(CO)CC1[N+](=O)[O-]", "type": "hydrogenation of the C=O bond", "delta_h_kj_per_mol": -76}
{"reaction": "CC(=O)C1CCC(=O)C(C(F)(F)F)C1 + NO (hydroxylamine) → CC(=O)C1CCC(=NO)C(C(F)(F)F)C1 + O (water)", "type": "oxime formation", "delta_h_kj_per_mol": -51}
{"reaction": "CC(=O)C1CCC(=O)C(C(F)(F)F)C1 + C#N (hydrogen cyanide) → CC(O)(C#N)C1CCC(=O)C(C(F)(F)F)C1", "type": "addition of hydrogen cyanide to the carbonyl group", "delta_h_kj_per_mol": -43}
{"reaction": "N#Cc1ccc(C2=CC2c2ccc(Cl)cc2)cc1 + O (water) → NC(=O)c1ccc(C2=CC2c2ccc(Cl)cc2)cc1", "type": "addition of water to the C≡N bond", "delta_h_kj_per_mol": -75}
{"reaction": "N#Cc1ccc(C2=CC2c2ccc(Cl)cc2)cc1 + ClCl (chlorine) → N#Cc1ccc(C2=CC2c2ccc(Cl)cc2Cl)cc1 + Cl (hydrogen chloride)", "type": "chlorination of the aromatic ring", "delta_h_kj_per_mol": -119}
{"reaction": "COc1cccc2cc(C(N)=O)[nH]c12 + O (water) → COc1cccc2cc(C(=O)O)[nH]c12 + N (ammonia)", "type": "hydrolysis of the C(=O)-N bond", "delta_h_kj_per_mol": 6}
{"reaction": "COc1cccc2cc(C(N)=O)[nH]c12 + ClCl (chlorine) → COc1c(Cl)ccc2cc(C(N)=O)[nH]c12 + Cl (hydrogen chloride)", "type": "chlorination of the aromatic ring", "delta_h_kj_per_mol": -107}